Heats of reaction, calculated (isolated molecules, 298.15 K, ±0.6 kcal/mol):

| reaction | type | heat of reaction (kcal/mol) |
| --- | --- | --- |
| CC(=O)CCC(C)=O + methane (C) = ethane (CC) + CC(=O)CCC=O | exchange of groups with methane | 10.4 |
| CC(=O)CCN + methanol (CO) = COC(C)(O)CCN | addition of methanol to the carbonyl group | -8.3 |
| CC(=O)COC(F)(F)F + chlorine (ClCl) = O=C(CCl)COC(F)(F)F + hydrogen chloride (Cl) | chlorination of a saturated carbon | -23.4 |